# Electron affinities of radicals, calculated (gas phase, 298.15 K, from a machine-learned potential, ±2 kJ/mol)

radical,anion,electron affinity (kJ/mol)
O=C(O)[CH]C(O)CCc1ccccc1,O=C(O)[CH-]C(O)CCc1ccccc1,215
O=C(O)[CH]C(O)CCO,O=C(O)[CH-]C(O)CCO,239
O=C(O)[CH]C(O)C[N+](=O)[O-],O=C(O)[CH-]C(O)C[N+](=O)[O-],258
[O]C(CC(=O)O)C[N+](=O)[O-],O=C(O)CC([O-])C[N+](=O)[O-],291
[O]C(=O)CC(O)CCc1ccccc1,O=C([O-])CC(O)CCc1ccccc1,383
[O]C(=O)CC(O)CCO,O=C([O-])CC(O)CCO,389
[O]C(=O)CC(O)C[N+](=O)[O-],O=C([O-])CC(O)C[N+](=O)[O-],418